Computed bonds broken and formed (gas phase, 298.15 K, bond dissociation enthalpies in kJ/mol, machine-learned potential, ±2 kJ/mol)

CSCOC(=O)C(N)[N+](=O)[O-] + chloromethane (CCl) → nitromethane (C[N+](=O)[O-]) + CSCOC(=O)C(N)Cl
Broken: N-C in CSCOC(=O)C(N)[N+](=O)[O-] 175.3, C-Cl in chloromethane (CCl) 349.7
Formed: N-C in nitromethane (C[N+](=O)[O-]) 253.2, C-Cl in CSCOC(=O)C(N)Cl 279.9
ΔH = 525.0 - 533.1 = -8.1 kJ/mol